# Bond dissociation enthalpy by substituent, computed (isolated molecules, 298.15 K, ±2 kJ/mol)

substituent: molecule | product | bond dissociation enthalpy (kJ/mol)
tert-butyl: CC(C)(C)c1ccc2cccc(CN)c2c1 | CC(C)(C)c1[c]c2c(CN)cccc2cc1 + [H] | 460
dimethylamino: CN(C)c1ccc2cccc(CN)c2c1 | CN(C)c1[c]c2c(CN)cccc2cc1 + [H] | 462
acetoxy: CC(=O)Oc1ccc2cccc(CN)c2c1 | CC(=O)Oc1[c]c2c(CN)cccc2cc1 + [H] | 465
amino: NCc1cccc2ccc(N)cc12 | NCc1cccc2ccc(N)[c]c12 + [H] | 470
ethynyl: C#Cc1ccc2cccc(CN)c2c1 | C#Cc1[c]c2c(CN)cccc2cc1 + [H] | 471
hydroxy: NCc1cccc2ccc(O)cc12 | NCc1cccc2ccc(O)[c]c12 + [H] | 472
chloro: NCc1cccc2ccc(Cl)cc12 | NCc1cccc2ccc(Cl)[c]c12 + [H] | 474
cyano: N#Cc1ccc2cccc(CN)c2c1 | N#Cc1[c]c2c(CN)cccc2cc1 + [H] | 476

H: CC(=O)Nc1cccc(CN)c1 | C[C]=O + [NH]c1cccc(CN)c1 | 347
tert-butyl: CC(C)(C)CC(=O)Nc1cccc(CN)c1 | CC(C)(C)C[C]=O + [NH]c1cccc(CN)c1 | 347
ethyl: CCCC(=O)Nc1cccc(CN)c1 | CCC[C]=O + [NH]c1cccc(CN)c1 | 349
trifluoromethyl: NCc1cccc(NC(=O)CC(F)(F)F)c1 | [NH]c1cccc(CN)c1 + O=[C]CC(F)(F)F | 355
mercapto: NCc1cccc(NC(=O)CS)c1 | [NH]c1cccc(CN)c1 + O=[C]CS | 356
formyl: NCc1cccc(NC(=O)CC=O)c1 | [NH]c1cccc(CN)c1 + O=[C]CC=O | 360
methoxy: COCC(=O)Nc1cccc(CN)c1 | COC[C]=O + [NH]c1cccc(CN)c1 | 361
nitro: NCc1cccc(NC(=O)C[N+](=O)[O-])c1 | [NH]c1cccc(CN)c1 + O=[C]C[N+](=O)[O-] | 363

carbamoyl: NC(=O)c1cccc2cc(C(F)(F)F)[nH]c12 | NC(=O)c1[c]ccc2cc(C(F)(F)F)[nH]c12 + [H] | 466
dimethylamino: CN(C)c1cccc2cc(C(F)(F)F)[nH]c12 | CN(C)c1[c]ccc2cc(C(F)(F)F)[nH]c12 + [H] | 472
hydroxymethyl: OCc1cccc2cc(C(F)(F)F)[nH]c12 | OCc1[c]ccc2cc(C(F)(F)F)[nH]c12 + [H] | 473
vinyl: C=Cc1cccc2cc(C(F)(F)F)[nH]c12 | C=Cc1[c]ccc2cc(C(F)(F)F)[nH]c12 + [H] | 474
methoxy: COc1cccc2cc(C(F)(F)F)[nH]c12 | COc1[c]ccc2cc(C(F)(F)F)[nH]c12 + [H] | 474
acetamido: CC(=O)Nc1cccc2cc(C(F)(F)F)[nH]c12 | CC(=O)Nc1[c]ccc2cc(C(F)(F)F)[nH]c12 + [H] | 474
bromo: FC(F)(F)c1cc2cccc(Br)c2[nH]1 | FC(F)(F)c1cc2cc[c]c(Br)c2[nH]1 + [H] | 479
nitro: O=[N+]([O-])c1cccc2cc(C(F)(F)F)[nH]c12 | O=[N+]([O-])c1[c]ccc2cc(C(F)(F)F)[nH]c12 + [H] | 482